One bond to hydrogen stretched or pressed: computed positions (Å) and forces (eV/Å, ±0.009); atoms in the order of the SMILES, hydrogens last

molecule	bond	relaxed length (Å)	length (Å)	force on H, away from its neighbour (eV/Å)	energy above the relaxed shape (eV)
CC(=O)NC(=S)NC(C)C	N4–H14	1.007	1.107	-3.347	0.187
C[Si](C)(C)CC(=O)/C=C\c1ccccc1	C13–H31	1.080	0.995	3.881	0.153
C[Si](C)(C)/C=C/C=C\C=C\C1CC1	C4–H21	1.091	1.200	-2.616	0.157
COC(=O)CC(OC)(OC)C(=O)O	C1–H14	1.088	1.196	-2.691	0.163

CC(=O)NC(=S)NC(C)C

Positions:
C1 -1.972 -0.710 3.249
C2 -1.382 -0.488 1.883
O3 -2.071 -0.199 0.918
N4 -0.017 -0.608 1.827
C5 0.843 -0.415 0.736
S6 2.474 -0.602 0.991
N7 0.249 -0.102 -0.408
C8 0.971 0.158 -1.648
C9 1.464 1.597 -1.688
C10 0.051 -0.163 -2.812
H11 -2.962 -1.138 3.132
H12 -2.072 0.255 3.743
H13 -1.357 -1.358 3.869
H14 0.532 -0.875 2.751
H15 -0.762 -0.010 -0.377
H16 1.831 -0.511 -1.650
H17 2.046 1.768 -2.593
H18 2.095 1.804 -0.827
H19 0.620 2.287 -1.687
H20 -0.267 -1.204 -2.786
H21 0.566 0.019 -3.753
H22 -0.837 0.471 -2.787

Forces:
C1 -0.004 -0.024 -0.014
C2 0.057 -0.039 0.145
O3 -0.028 0.019 -0.072
N4 1.538 -0.774 2.650
C5 0.045 -0.034 0.161
S6 0.019 -0.003 -0.012
N7 -0.022 0.016 -0.038
C8 -0.003 0.007 0.021
C9 0.010 -0.005 -0.026
C10 -0.023 0.007 -0.001
H11 -0.015 -0.001 0.001
H12 -0.001 0.021 0.012
H13 -0.010 0.007 -0.007
H14 -1.585 0.818 -2.834
H15 0.005 -0.008 0.000
H16 0.009 -0.010 -0.005
H17 -0.002 0.000 0.004
H18 0.003 0.004 0.011
H19 -0.008 0.007 0.007
H20 0.000 -0.004 0.004
H21 0.002 0.001 -0.007
H22 0.012 -0.006 -0.001

C[Si](C)(C)CC(=O)/C=C\c1ccccc1

Positions:
C1 0.432 2.547 2.882
Si2 0.771 0.930 2.024
C3 2.450 0.966 1.205
C4 0.679 -0.491 3.230
C5 -0.555 0.631 0.703
C6 -0.525 1.704 -0.335
O7 -1.085 2.775 -0.168
C8 0.327 1.521 -1.548
C9 0.383 0.461 -2.367
C10 -0.435 -0.759 -2.309
C11 0.144 -1.989 -2.636
C12 -0.598 -3.162 -2.571
C13 -1.939 -3.118 -2.203
C14 -2.534 -1.895 -1.907
C15 -1.789 -0.724 -1.962
H16 1.221 2.780 3.600
H17 -0.515 2.511 3.424
H18 0.368 3.363 2.163
H19 2.551 1.822 0.537
H20 3.239 1.033 1.956
H21 2.621 0.062 0.616
H22 1.435 -0.385 4.010
H23 -0.296 -0.533 3.715
H24 0.847 -1.448 2.732
H25 -0.378 -0.356 0.274
H26 -1.527 0.641 1.201
H27 0.928 2.391 -1.787
H28 1.093 0.505 -3.185
H29 1.185 -2.023 -2.929
H30 -0.134 -4.106 -2.815
H31 -2.473 -3.956 -2.157
H32 -3.580 -1.853 -1.640
H33 -2.260 0.226 -1.752

Forces:
C1 0.011 -0.005 0.053
Si2 0.025 0.003 -0.010
C3 -0.019 -0.030 -0.004
C4 0.016 -0.019 0.013
C5 -0.009 -0.044 -0.013
C6 -0.011 0.031 0.002
O7 0.010 -0.022 -0.004
C8 0.009 0.023 -0.006
C9 0.003 -0.010 0.012
C10 0.002 -0.029 -0.005
C11 0.001 -0.032 -0.007
C12 0.020 0.148 0.004
C13 1.985 3.147 -0.143
C14 0.094 0.044 -0.019
C15 -0.030 -0.006 0.003
H16 -0.021 -0.007 -0.023
H17 0.006 0.002 -0.011
H18 -0.002 0.016 -0.014
H19 0.001 0.006 -0.004
H20 0.007 0.007 -0.001
H21 0.000 0.018 0.013
H22 -0.010 0.000 -0.008
H23 -0.005 0.001 -0.002
H24 0.001 0.015 -0.001
H25 -0.008 0.023 0.013
H26 0.007 0.007 0.004
H27 -0.007 -0.005 0.006
H28 0.002 -0.002 -0.011
H29 -0.002 0.004 0.004
H30 0.016 -0.037 -0.004
H31 -2.083 -3.271 0.160
H32 -0.004 0.001 0.002
H33 -0.005 0.023 0.001

C[Si](C)(C)/C=C/C=C\C=C\C1CC1

Positions:
C1 -3.431 2.982 -0.518
Si2 -2.962 1.172 -0.549
C3 -4.375 0.188 -1.277
C4 -2.596 0.574 1.181
C5 -1.445 0.959 -1.606
C6 -0.302 0.382 -1.185
C7 0.880 0.232 -2.013
C8 2.039 -0.353 -1.642
C9 2.321 -0.959 -0.356
C10 3.508 -1.513 -0.062
C11 3.878 -2.127 1.230
C12 3.096 -1.869 2.482
C13 4.462 -1.266 2.326
H14 -2.636 3.587 -0.082
H15 -3.618 3.352 -1.527
H16 -4.339 3.143 0.067
H17 -4.128 -0.874 -1.323
H18 -4.606 0.521 -2.290
H19 -5.278 0.299 -0.675
H20 -2.332 -0.485 1.192
H21 -3.558 0.715 1.884
H22 -1.773 1.133 1.630
H23 -1.456 1.321 -2.634
H24 -0.247 0.008 -0.169
H25 0.808 0.635 -3.016
H26 2.846 -0.387 -2.366
H27 1.537 -0.972 0.390
H28 4.281 -1.512 -0.826
H29 4.325 -3.110 1.148
H30 2.251 -1.200 2.424
H31 2.977 -2.686 3.175
H32 5.273 -1.672 2.912
H33 4.515 -0.205 2.133

Forces:
C1 -0.028 -0.009 0.005
Si2 -0.088 0.024 -0.001
C3 0.032 -0.010 -0.008
C4 -1.896 0.275 1.362
C5 -0.006 0.002 0.015
C6 -0.002 0.010 -0.016
C7 0.011 -0.019 0.020
C8 -0.001 0.008 0.002
C9 0.037 -0.016 -0.005
C10 -0.016 0.004 -0.008
C11 0.002 -0.014 -0.029
C12 -0.032 0.020 -0.002
C13 0.052 0.001 0.027
H14 0.007 0.008 0.002
H15 0.007 0.004 0.004
H16 0.020 -0.011 -0.008
H17 -0.008 0.016 0.000
H18 0.002 -0.005 0.003
H19 -0.012 0.005 0.006
H20 -0.078 0.002 0.062
H21 2.104 -0.312 -1.523
H22 -0.064 0.018 0.072
H23 -0.005 0.000 0.004
H24 0.008 -0.008 0.018
H25 -0.003 0.007 -0.018
H26 -0.001 -0.001 -0.001
H27 -0.012 0.002 0.013
H28 -0.007 -0.001 0.005
H29 -0.008 0.012 0.006
H30 0.009 -0.010 0.000
H31 0.001 -0.014 0.011
H32 -0.019 0.013 -0.015
H33 -0.005 -0.001 -0.003

COC(=O)CC(OC)(OC)C(=O)O

Positions:
C1 -3.202 0.839 2.158
O2 -2.467 1.003 0.937
C3 -1.160 0.720 1.039
O4 -0.637 0.319 2.047
C5 -0.441 0.990 -0.252
C6 0.793 0.119 -0.423
O7 1.259 0.412 -1.704
C8 2.521 -0.165 -2.024
O9 0.545 -1.258 -0.261
C10 -0.468 -1.795 -1.101
C11 1.864 0.486 0.638
O12 2.264 1.611 0.739
O13 2.341 -0.524 1.360
H14 -3.111 -0.288 2.548
H15 -2.818 1.511 2.920
H16 -4.229 1.081 1.912
H17 -0.102 2.027 -0.245
H18 -1.107 0.866 -1.102
H19 2.713 0.090 -3.060
H20 3.310 0.253 -1.398
H21 2.496 -1.249 -1.910
H22 -0.319 -1.484 -2.134
H23 -0.386 -2.874 -1.028
H24 -1.459 -1.488 -0.764
H25 1.807 -1.303 1.144

Forces:
C1 0.208 -2.317 0.687
O2 -0.077 -0.044 0.121
C3 0.074 -0.046 0.109
O4 -0.031 0.033 -0.091
C5 0.020 0.033 -0.015
C6 0.004 0.012 0.000
O7 -0.001 -0.001 -0.019
C8 -0.003 0.006 0.003
O9 -0.005 -0.014 -0.004
C10 -0.012 -0.013 0.012
C11 -0.012 0.007 0.001
O12 -0.001 -0.004 0.004
O13 0.003 -0.003 0.001
H14 -0.218 2.540 -0.861
H15 0.040 -0.084 0.044
H16 0.005 -0.086 0.011
H17 -0.010 -0.021 0.001
H18 -0.001 -0.004 -0.001
H19 -0.002 -0.003 -0.006
H20 0.002 0.004 0.006
H21 0.003 -0.006 0.001
H22 0.005 0.005 -0.004
H23 0.003 0.002 0.003
H24 0.004 0.001 -0.005
H25 0.002 -0.001 0.002